Geometry (calculated, gas phase, Å, at the energy minimum):

CC(C)/C=C/C=C\C=C/Cl, C9H13Cl:

Rotational constants (GHz): 4.328, 0.282, 0.280

23
C9H13Cl
C 1.8095 0.5866 -1.0229
H 3.1521 -0.7041 0.0988
C 3.0972 -0.2230 -0.8765
C -2.5136 -0.0176 2.2100
C -2.4280 -1.0004 1.1534
H 0.5124 -1.1075 -1.5755
H -0.2067 0.6392 0.8205
H -3.2160 -1.7403 1.1172
H -1.5066 -1.8487 -0.5167
H 0.8735 1.8896 -2.4906
C -1.4501 -1.0585 0.2231
H 1.7782 0.5442 -3.1863
C -3.4737 0.0472 3.1408
C 1.7710 1.2826 -2.3825
C 0.6152 -0.2987 -0.8546
H 3.1444 -1.0013 -1.6402
H 2.6416 1.9255 -2.5116
H 1.7818 1.3469 -0.2379
C -0.3137 -0.1674 0.1041
H -3.4953 0.8018 3.9098
H 3.9711 0.4172 -0.9963
H -1.7498 0.7454 2.2798
Cl -4.7946 -1.0586 3.2341

CC(C)/C=C/C=C\C=C\Cl, C9H13Cl:

Rotational constants (GHz): 2.617, 0.296, 0.282

23
C9H13Cl
H 2.9432 1.1889 -0.6116
C 2.4370 2.0939 -0.2793
H -2.2900 -2.5887 -1.6749
Cl -1.5752 -5.3291 1.6346
C 0.2149 0.9943 -0.4379
C -1.1305 -0.9485 -1.0914
H -0.1023 1.4973 -1.3495
H -2.5544 -4.6970 -0.4328
H -0.4516 2.8259 1.4908
C -1.6285 -2.1907 -0.9151
H 1.1306 3.6098 1.5918
H 2.2317 2.7084 -1.1575
H -0.6990 -2.7154 1.0028
H 0.0834 -0.7414 0.7152
H 3.1141 2.6511 0.3680
C -0.2359 -0.2451 -0.1940
H 0.2029 3.6829 0.0941
C 0.4625 3.0455 0.9412
H -1.4190 -0.4121 -1.9879
H 1.3721 1.1398 1.3196
C 1.1375 1.7642 0.4537
C -1.8896 -4.2778 0.3073
C -1.3539 -3.0563 0.2130

O=C[C@@]1([N+](=O)[O-])CCNC1, C5H8N2O3:

Rotational constants (GHz): 1.618, 1.533, 1.030

18
C5H8N2O3
N -0.4470 -0.8607 -1.5284
C 1.3956 0.2318 1.5283
H -1.3537 -1.2203 -1.2578
C -0.5258 0.5990 -1.6485
C 0.2189 0.0001 0.5992
O -2.0771 -0.1483 1.0546
H 1.2291 0.0669 2.6015
N -0.9557 -0.4884 1.3991
H -1.5217 0.8923 -1.9675
H 1.5171 -0.9229 -0.8139
H 0.7423 1.8315 -0.3504
C -0.1417 1.2030 -0.2694
O 2.4623 0.5743 1.0857
O -0.7071 -1.2611 2.3146
H 0.4267 -2.1067 -0.0572
H 0.1860 0.9313 -2.4027
H -0.9474 1.7788 0.1757
C 0.4992 -1.1005 -0.4629

COc1cnccc1C[N+](=O)[O-], C7H8N2O3:

Rotational constants (GHz): 1.447, 0.787, 0.573

20
C7H8N2O3
C -1.8567 -1.9866 0.2903
O -0.4422 1.5152 -2.1417
C 0.9344 1.7288 1.8906
C 0.9169 -0.3407 -1.6884
C -0.9223 -0.3587 1.5972
C -0.0537 -0.6984 -0.6170
N -1.8271 -1.3327 1.4476
O 1.6273 1.5739 -2.7874
N 0.6753 1.0430 -2.2405
H 1.9445 -0.3234 -1.3404
H -0.0193 2.2352 2.0383
C -0.9950 -1.7002 -0.7655
H 0.8322 -1.0029 -2.5468
H -1.0642 -2.2534 -1.6921
H -0.9308 0.1539 2.5481
O 0.9184 0.9630 0.6954
H 1.1558 1.0999 2.7534
C -0.0167 -0.0105 0.5995
H 1.7216 2.4626 1.7614
H -2.5985 -2.7680 0.1980